Computed positions (Å) and forces (kJ/mol/Å, ±0.9), a distorted molecule. Atoms in the order of the SMILES, hydrogens last

## C[S@](=O)c1cc(C(=O)O)no1

Energy above the relaxed shape: 44.1 kJ/mol

atom x y z Fx Fy Fz
C1 -2.665 0.022 1.532 2.0 0.5 2.0
S2 -1.706 1.485 1.117 0.6 -2.9 1.1
O3 -2.308 2.098 -0.081 1.3 -0.9 0.7
C4 -0.293 0.579 0.517 -4.9 16.0 -34.1
C5 0.284 0.588 -0.705 32.4 -61.4 111.4
C6 1.406 -0.310 -0.419 -7.2 295.0 -861.2
C7 2.393 -0.634 -1.557 -21.9 -17.8 99.9
O8 2.333 -0.211 -2.680 -26.7 2.6 48.7
O9 3.339 -1.465 -1.109 10.7 -2.9 -13.3
N10 1.479 -0.743 0.705 35.3 -214.7 562.9
O11 0.396 -0.195 1.376 -43.4 -0.6 92.5
H12 -2.114 -0.560 2.270 -0.1 0.4 -0.7
H13 -3.604 0.376 1.951 -0.7 0.5 -0.6
H14 -2.836 -0.547 0.622 -0.4 -0.2 -1.0
H15 -0.026 1.112 -1.589 17.4 -9.9 -6.8
H16 3.929 -1.633 -1.855 5.5 -3.7 -1.4

Bond to hydrogen, length, relaxed length, force on H away from its neighbour:
C1–H12 1.089 1.089 -0.7
C1–H13 1.087 1.087 0.5
C1–H14 1.087 1.087 1.0
C5–H15 1.073 1.073 -4.3
O9–H16 0.966 0.966 5.1